Geometry and vibrations (calculated, gas phase, Å, at the energy minimum)

C#Cc1ccc2ccc(N(C)C)cc2n1, C13H12N2:

Harmonic vibrations (cm^-1): 46, 83, 90, 109, 146, 184, 199, 216, 246, 315, 349, 360, 385, 432, 456, 477, 483, 528, 555, 640, 640, 649, 656, 666, 689, 740, 785, 793, 810, 849, 869, 933, 964, 966, 985, 1005, 1087, 1131, 1135, 1155, 1178, 1186, 1217, 1231, 1275, 1298, 1320, 1346, 1393, 1418, 1448, 1462, 1482, 1493, 1498, 1509, 1518, 1537, 1553, 1594, 1639, 1669, 2167, 2987, 2995, 3092, 3095, 3137, 3146, 3176, 3180, 3216, 3225, 3232, 3462
Zero-point energy: 569.3 kJ/mol
Entropy at 298.15 K (vibrations below 60 cm^-1 counted as 60): 474.6 J/(mol K)
Rotational constants (GHz): 1.478, 0.333, 0.273

27
C#Cc1ccc2ccc(N(C)C)cc2n1 C13H12N2
C 3.4004 -2.5758 -3.7978
C 2.9682 -1.9492 -2.8618
C 2.5038 -1.2011 -1.7254
C 3.4578 -0.7250 -0.7893
C 3.0122 -0.0185 0.2944
C 1.6309 0.2158 0.4435
C 1.0688 0.9295 1.5266
C -0.2804 1.1302 1.6169
C -1.1722 0.6308 0.6185
N -2.5288 0.8942 0.7113
C -3.4051 0.1806 -0.1933
C -3.0851 1.2006 2.0152
C -0.6356 -0.0886 -0.4371
C 0.7557 -0.2961 -0.5463
N 1.2031 -1.0035 -1.6219
H 3.7603 -3.1309 -4.6280
H 4.5053 -0.9286 -0.9510
H 3.7040 0.3614 1.0349
H 1.7233 1.3217 2.2942
H -0.6690 1.6817 2.4582
H -4.4250 0.5162 -0.0290
H -3.3626 -0.9059 -0.0523
H -3.1424 0.4016 -1.2259
H -2.6739 2.1281 2.4072
H -4.1568 1.3411 1.9073
H -2.9104 0.4042 2.7473
H -1.2466 -0.5145 -1.2164

C#Cc1ccc2ccc(N)cc2n1, C11H8N2:

Harmonic vibrations (cm^-1): 84, 119, 121, 214, 281, 284, 310, 383, 406, 410, 449, 474, 477, 546, 583, 642, 644, 652, 659, 677, 689, 785, 789, 792, 814, 854, 880, 966, 967, 982, 987, 1110, 1140, 1163, 1219, 1229, 1251, 1292, 1333, 1377, 1420, 1468, 1492, 1555, 1602, 1640, 1660, 1682, 2169, 3172, 3181, 3189, 3191, 3216, 3462, 3574, 3679
Zero-point energy: 421.0 kJ/mol
Entropy at 298.15 K (vibrations below 60 cm^-1 counted as 60): 414.3 J/(mol K)
Rotational constants (GHz): 2.109, 0.496, 0.401

21
C#Cc1ccc2ccc(N)cc2n1 C11H8N2
C -3.2432 -2.2684 -2.8666
C -2.3437 -1.6993 -2.2989
C -1.2420 -1.0225 -1.6716
C -0.1135 -0.6842 -2.4618
C 0.9349 -0.0421 -1.8618
C 0.8640 0.2609 -0.4874
C 1.8983 0.9217 0.2175
C 1.7737 1.1875 1.5524
C 0.6005 0.8133 2.2610
N 0.5422 1.0519 3.6306
C -0.4182 0.1711 1.5951
C -0.3069 -0.1182 0.2179
N -1.3490 -0.7560 -0.3832
H -4.0456 -2.7706 -3.3474
H -0.1061 -0.9381 -3.5108
H 1.8154 0.2353 -2.4267
H 2.7943 1.2130 -0.3148
H 2.5734 1.6833 2.0870
H 1.0809 1.8402 3.9462
H -0.3856 1.0511 4.0190
H -1.3238 -0.1300 2.1043

C#Cc1ccc2ccc(NC(C)=O)nc2c1, C13H10N2O:

Harmonic vibrations (cm^-1): 12, 38, 64, 88, 100, 150, 158, 208, 266, 310, 315, 379, 408, 423, 456, 482, 508, 543, 574, 623, 624, 640, 645, 656, 660, 696, 709, 786, 793, 815, 821, 873, 915, 943, 968, 978, 1007, 1015, 1035, 1059, 1139, 1162, 1183, 1222, 1247, 1273, 1294, 1348, 1370, 1405, 1414, 1437, 1478, 1483, 1498, 1539, 1550, 1614, 1651, 1667, 1765, 2165, 3057, 3135, 3164, 3181, 3184, 3210, 3212, 3258, 3462, 3622
Zero-point energy: 521.2 kJ/mol
Entropy at 298.15 K (vibrations below 60 cm^-1 counted as 60): 492.8 J/(mol K)
Rotational constants (GHz): 1.595, 0.244, 0.212

26
C#Cc1ccc2ccc(NC(C)=O)nc2c1 C13H10N2O
C 5.7573 0.7556 0.2309
C 4.6390 0.3150 0.3413
C 3.3189 -0.2182 0.4797
C 3.1344 -1.4695 1.1261
C 1.8778 -1.9922 1.2684
C 0.7493 -1.2969 0.7751
C -0.5731 -1.7826 0.8922
C -1.6196 -1.0621 0.3907
C -1.3214 0.1734 -0.2439
N -2.3105 0.9869 -0.8022
C -3.6704 0.8001 -0.8472
C -4.4216 1.9279 -1.5105
O -4.2381 -0.1666 -0.3811
N -0.1121 0.6663 -0.3738
C 0.9291 -0.0520 0.1285
C 2.2317 0.4751 -0.0085
H 6.7379 1.1500 0.1320
H 3.9998 -1.9956 1.5013
H 1.7327 -2.9449 1.7603
H -0.7503 -2.7308 1.3825
H -2.6411 -1.3937 0.4570
H -1.9314 1.8192 -1.2224
H -4.7927 2.5998 -0.7378
H -3.8061 2.4983 -2.2025
H -5.2745 1.5091 -2.0351
H 2.3548 1.4282 -0.5012